Geometry, calculated (isolated molecules, Å, at the energy minimum)

NC(=O)c1ccc(Oc2ccccc2)o1, C11H9NO3

Rotational constants (GHz): 1.389, 0.321, 0.293

24
NC(=O)c1ccc(Oc2ccccc2)o1 C11H9NO3
C -1.9371 1.7568 -2.7860
C -0.4974 -0.2595 -1.5095
H -2.4933 2.5420 -3.2779
H 3.3602 0.2074 -0.2514
C -2.2313 0.4221 -3.0496
H -0.6878 3.1201 -1.6677
C 0.7183 -1.4611 3.2759
H 0.0650 -1.0389 -1.0154
C 1.3241 0.5631 0.4010
C 1.3125 -0.7820 2.1132
O 0.7866 1.4909 -0.4015
C -0.9324 2.0917 -1.8888
H -3.0158 0.1652 -3.7460
N -0.5763 -1.1450 3.5266
C -0.2233 1.0772 -1.2613
H 3.3435 -1.4974 1.9301
O 1.3664 -2.2466 3.9423
H -1.0224 -1.5733 4.3152
O 0.5414 0.1077 1.4070
C 2.5607 0.0092 0.4382
H -1.7295 -1.6172 -2.6093
C -1.5101 -0.5780 -2.4103
H -1.0724 -0.4841 2.9602
C 2.5504 -0.8703 1.5651

CC(=O)Oc1ccc2cc(C(=O)O)oc2c1, C11H8O5

Rotational constants (GHz): 1.810, 0.227, 0.210

24
CC(=O)Oc1ccc2cc(C(=O)O)oc2c1 C11H8O5
O 1.2596 1.7657 2.7900
C 1.7564 0.4820 0.0959
H 0.6636 -3.4505 -1.6498
C 1.0199 4.1289 2.3827
H -1.5879 1.2217 0.1071
C -1.2750 -2.5161 -1.4339
O -1.8906 -4.5904 -2.3570
H 0.0471 4.5728 2.1843
H 1.2880 4.2547 3.4250
C 0.9883 2.6689 2.0525
O 0.5972 2.4918 0.7554
O -1.7530 -1.3173 -0.9740
H -4.0333 -3.8242 -2.2138
C 0.5092 -1.3570 -0.7842
H 1.7467 4.6277 1.7448
C 0.5572 1.1835 0.2837
O -3.5001 -3.0977 -1.8675
H 2.6849 0.9535 0.3808
C -0.6587 -0.6174 -0.5794
C -0.6778 0.6626 -0.0440
C -2.2256 -3.5134 -1.9338
C 1.7431 -0.7918 -0.4369
C 0.0758 -2.6020 -1.3476
H 2.6650 -1.3361 -0.5804

CP(C)/C=C/CCl, C5H10ClP

Rotational constants (GHz): 4.469, 0.616, 0.574

17
CP(C)/C=C/CCl C5H10ClP
C 0.4681 -1.6686 -0.2791
H -2.0788 1.9704 1.6999
H 2.5939 -1.6440 -0.0188
H -1.8036 2.5256 -1.0926
C -0.9618 1.8339 -1.1007
H -0.3101 1.8397 1.7192
C 1.7978 -2.3368 -0.2735
H -0.3860 -2.2894 -0.5247
C 0.2972 -0.3737 0.0008
H -1.3137 0.5564 2.4260
C -1.2405 1.2793 1.6154
Cl 2.1745 -2.9969 -1.8998
P -1.3409 0.4091 -0.0016
H -0.0638 2.3658 -0.7826
H 1.1698 0.2380 0.2294
H -0.8228 1.4783 -2.1200
H 1.8209 -3.1872 0.4027

CCCOC(=O)CC(=O)O, C6H10O4

Rotational constants (GHz): 2.101, 0.861, 0.697

20
CCCOC(=O)CC(=O)O C6H10O4
H 1.4415 1.3935 1.9793
H -2.4589 0.8272 0.3410
H -0.6348 0.5990 -2.9538
C -1.6531 -0.3433 -1.2897
C -0.5543 -0.3000 -2.3411
C 1.1115 0.3564 1.9892
O 1.8420 -1.1717 0.2682
H 3.9183 -0.8802 1.1627
O -0.3997 0.9958 0.3224
C 2.1000 -0.4657 1.2042
C -0.2710 0.2241 1.4055
O 3.3436 -0.3183 1.6978
H 1.1035 0.0018 3.0171
O -1.1328 -0.4814 1.8596
H -1.5569 -1.2381 -0.6750
H -2.6353 -0.3887 -1.7655
H -0.6178 -1.1628 -3.0017
H 0.4274 -0.3097 -1.8722
C -1.6515 0.8709 -0.3862
H -1.7217 1.7911 -0.9618